Calculated geometry (isolated molecules, Å, at the energy minimum)

CN(C)[C@H](N)C[N+](=O)[O-], C4H11N3O2:

Rotational constants (GHz): 2.350, 1.167, 1.071

20
CN(C)[C@H](N)C[N+](=O)[O-] C4H11N3O2
H 0.9436 -0.5082 -1.9400
N 0.2120 -1.1093 -1.5835
H 1.2985 -0.8098 2.3681
H -1.1694 -1.2429 -0.0610
H 0.6365 -1.9896 -1.3278
C 0.8205 -1.1836 1.4648
H 1.8620 1.1940 1.2818
H -0.6760 1.4034 -1.4955
H 2.1781 0.4000 -0.2639
H -2.0369 0.2674 -1.6926
O -1.7110 2.4939 0.3428
N 0.3212 -0.0623 0.6917
C -0.4684 -0.5040 -0.4479
O -2.8599 0.6846 0.6842
H 1.5599 -1.7903 0.9206
N -2.0121 1.3366 0.0964
H 1.0038 1.7363 -0.1477
H -0.0097 -1.8239 1.7587
C 1.3949 0.8565 0.3590
C -1.2876 0.6510 -1.0082

CN(C)[C@H](N)Cc1ccncc1, C9H15N3:

Rotational constants (GHz): 2.473, 0.449, 0.429

27
CN(C)[C@H](N)Cc1ccncc1 C9H15N3
C 0.4717 0.3526 -0.6309
N 0.6849 1.5028 -1.4928
C 0.3585 -0.4760 2.4728
N -0.6334 -2.4369 3.4494
C 0.3127 -1.4929 3.4159
H -0.7792 1.0811 -2.9870
H 2.0771 2.2465 -2.8532
C -1.6168 -1.3866 1.5228
H -2.3412 -3.1324 2.5448
H 1.0703 -1.5541 4.1867
C 1.8429 1.3106 -2.3482
C -0.6277 -0.4080 1.4899
C -0.4721 1.8730 -2.2957
H -0.3586 1.6191 0.8634
H -1.3153 2.1229 -1.6567
H 0.8591 -1.2107 -1.9042
H -2.4155 -1.3859 0.7928
H 2.7027 1.0257 -1.7423
H -0.2054 -1.5778 -0.7390
H 1.6876 0.5455 -3.1230
N 0.0768 -0.8448 -1.3778
H -0.2169 2.7620 -2.8703
C -1.5766 -2.3670 2.5086
H 1.4243 0.2099 -0.1055
H 1.1515 0.2594 2.5096
H -1.5686 0.7128 -0.0552
C -0.5929 0.6493 0.4251

CN(C)C[C@H](N)CC#N, C6H13N3:

Rotational constants (GHz): 2.221, 1.099, 0.911

22
CN(C)C[C@H](N)CC#N C6H13N3
H 0.7669 1.2804 -0.0812
H 2.6975 0.1278 -0.2030
C -1.1989 0.5235 0.2311
H -1.9667 -0.0170 2.1884
H -0.0745 0.8247 -1.5651
H 2.3027 -0.2371 -1.8973
C 2.2086 -0.5898 -0.8589
H -0.8364 -1.9443 -0.9472
N 0.8224 -0.7540 -0.4552
C 0.1802 -1.7562 -1.2879
C -0.1112 0.9006 2.4148
H -2.6808 1.9003 0.5489
N -1.7626 1.8589 0.1280
C -1.0070 0.0157 1.6727
H 2.7266 -1.5435 -0.7742
H 0.7344 -2.6905 -1.2216
C 0.1232 0.5182 -0.5273
N 0.5915 1.6469 2.9505
H -1.9004 -0.1590 -0.2507
H -1.1794 2.5280 0.6177
H 0.1379 -1.4504 -2.3447
H -0.5739 -0.9834 1.6620

CN(C)CC(N)N, C4H13N3:

Rotational constants (GHz): 4.611, 1.483, 1.431

20
CN(C)CC(N)N C4H13N3
H 1.2926 -2.8313 0.2570
H 1.7143 0.6494 1.0155
C -0.6772 -0.1470 0.1206
H -0.2805 -2.6599 -0.5301
N 0.5839 -0.8738 0.1189
C -0.5400 1.2819 -0.3846
N -1.8605 1.8826 -0.3929
H -1.1372 -0.1226 1.1191
H 0.4285 2.1326 -1.9841
H 1.0134 -0.5028 2.1691
H -1.3652 -0.6630 -0.5528
H -2.3778 1.5069 -1.1795
H -1.7926 2.8800 -0.5434
H -0.1552 -2.5282 1.2367
H 2.3923 -0.9701 1.1517
N 0.0660 1.2296 -1.7097
H 0.0517 1.8643 0.3300
C 1.4663 -0.3984 1.1709
C 0.3445 -2.2967 0.2834
H 0.8328 0.5664 -1.6956

CN(C)C[C@H](N)P(C)C, C6H17N2P:

Rotational constants (GHz): 2.609, 0.693, 0.645

26
CN(C)C[C@H](N)P(C)C C6H17N2P
H -0.3501 -3.2242 2.8135
H -1.4577 -1.8791 2.4973
H -1.2355 -3.1735 1.2933
C 0.7850 2.4346 -1.8290
H 0.5332 0.1474 -3.2100
N -0.0436 1.2858 -1.5085
H 1.8494 0.1796 2.3587
H 1.5018 -0.0755 -0.9828
H 1.2598 -1.0061 3.5170
H -2.2054 -0.5105 0.8408
C -0.7362 -2.5587 2.0427
H 0.2565 3.0828 -2.5262
H -1.7166 0.8430 0.0584
H 1.0001 1.0860 0.2601
H -0.6128 -1.3016 -0.6977
H -1.0419 -0.2666 -2.5048
H 0.1255 0.1706 2.8062
H 0.9952 2.9998 -0.9228
C 0.9997 -0.4514 2.6153
C -0.3653 0.5568 -2.7226
P 0.6667 -1.6561 1.2709
H 1.7424 2.1430 -2.2879
N -1.4214 0.1090 0.6934
H -0.8628 1.2253 -3.4231
C 0.6336 0.4350 -0.5361
C -0.2996 -0.5953 0.0839

COC(=O)[C@H](N)CC(F)(F)F, C5H8F3NO2:

Rotational constants (GHz): 1.627, 0.834, 0.684

19
COC(=O)[C@H](N)CC(F)(F)F C5H8F3NO2
H 1.4942 -0.5872 -1.2021
H 0.0942 0.1431 3.0095
H 1.8614 0.1900 2.8777
C 0.9728 -0.4002 2.6721
N 0.6645 1.1775 -1.8740
H 1.5335 1.6796 -1.7508
F -1.9546 0.0358 0.5113
C -1.9116 -0.2330 -0.8016
C 0.7829 0.4225 0.4985
F -2.1833 0.9131 -1.4394
O 0.8706 -0.6706 1.2680
C -0.5944 -0.8343 -1.2156
H -0.6598 -1.0492 -2.2798
O 0.8417 1.5487 0.9143
C 0.6345 0.0457 -0.9737
H 1.0342 -1.3696 3.1517
H -0.0681 1.8328 -1.6345
H -0.4967 -1.7690 -0.6685
F -2.9161 -1.0758 -1.0634